Isomers, computed (isolated molecules, 298.15 K)

C3H6F3NO2S (±1.9 kJ/mol):

isomer	enthalpy above the lowest of these (kJ/mol)
N[C@@](O)(CS)OC(F)(F)F	0.0
CS(=O)(=O)NCC(F)(F)F	46.9
CNS(=O)(=O)CC(F)(F)F	73.7

C15H20N4O3S (±1.4 kJ/mol):

isomer	enthalpy above the lowest of these (kJ/mol)
NS(=O)(=O)[C@@H]1CCCCC[C@@H]1NC(=O)c1ccc2cn[nH]c2c1	0.0
NS(=O)(=O)[C@@H]1CCCCC[C@H]1NC(=O)c1ccc2cn[nH]c2c1	4.3

C3H7NO2Si (±0.7 kJ/mol):

isomer	enthalpy above the lowest of these (kJ/mol)
O=[N+]([O-])/C=C/C[SiH3]	0.0
O=[N+]([O-])/C=C\C[SiH3]	4.1

C7H10N6OS (±1 kJ/mol):

isomer	enthalpy above the lowest of these (kJ/mol)
NCSC#Cc1nc(CN)nn1/C=N/O	0.0
NCSC#Cc1nc(CN)nn1/C=N\O	10.8

C10H15O5P (±3 kJ/mol):

isomer	enthalpy above the lowest of these (kJ/mol)
O=P(O)(O)OC[C@@H](O)CCc1ccccc1	0.0
COc1ccc(COP(=O)(OC)OC)cc1	149.0

C5H12BrNO2S (±1.9 kJ/mol):

isomer	enthalpy above the lowest of these (kJ/mol)
CC(C)CS(=O)(=O)NCBr	0.0
CC(C)CNS(=O)(=O)CBr	16.9
CN(C)C[C@@H](Br)S(C)(=O)=O	82.3